Calculated bond dissociation enthalpy by substituent (isolated molecules, 298.15 K, ±3 kJ/mol):

| substituent | molecule | product | bond dissociation enthalpy (kJ/mol) |
| --- | --- | --- | --- |
| formyl | O=CC(O)(O)CCC(=O)O | [O]C(O)(C=O)CCC(=O)O + [H] | 437 |
| H | O=C(O)CCC(O)O | [O]C(O)CCC(=O)O + [H] | 445 |
| ethyl | CCC(O)(O)CCC(=O)O | CCC([O])(O)CCC(=O)O + [H] | 453 |
| cyclobutyl | O=C(O)CCC(O)(O)C1CCC1 | [O]C(O)(CCC(=O)O)C1CCC1 + [H] | 454 |
| 4-nitrophenyl | O=C(O)CCC(O)(O)c1ccc([N+](=O)[O-])cc1 | [O]C(O)(CCC(=O)O)c1ccc([N+](=O)[O-])cc1 + [H] | 457 |
| 4-pyridyl | O=C(O)CCC(O)(O)c1ccncc1 | [O]C(O)(CCC(=O)O)c1ccncc1 + [H] | 458 |